Calculated proton affinity by substituent (gas phase, 298.15 K, from a machine-learned potential, ±0.6 kcal/mol):

| substituent | molecule | product | proton affinity (kcal/mol) |
| --- | --- | --- | --- |
| methoxycarbonyl | C#CCNS(=O)(=O)c1cccc(C(=O)OC)c1 | C#CCNS(=O)(=[OH+])c1cccc(C(=O)OC)c1 | 197.8 |
| carbamoyl | C#CCNS(=O)(=O)c1cccc(C(N)=O)c1 | C#CCNS(=O)(=[OH+])c1cccc(C(N)=O)c1 | 194.4 |
| formyl | C#CCNS(=O)(=O)c1cccc(C=O)c1 | C#CCNS(=O)(=[OH+])c1cccc(C=O)c1 | 192.5 |
| H | C#CCNS(=O)(=O)c1ccccc1 | C#CCNS(=O)(=[OH+])c1ccccc1 | 196.1 |
| ethyl | C#CCNS(=O)(=O)c1cccc(CC)c1 | C#CCNS(=O)(=[OH+])c1cccc(CC)c1 | 197.8 |
| mercapto | C#CCNS(=O)(=O)c1cccc(S)c1 | C#CCNS(=O)(=[OH+])c1cccc(S)c1 | 195.5 |
| bromo | C#CCNS(=O)(=O)c1cccc(Br)c1 | C#CCNS(=O)(=[OH+])c1cccc(Br)c1 | 193.1 |
| ethynyl | C#CCNS(=O)(=O)c1cccc(C#C)c1 | C#CCNS(=O)(=[OH+])c1cccc(C#C)c1 | 195.0 |